Computed vibrations of CC(=O)[C@@](O)(C#N)C[N+](=O)[O-], C5H6N2O4 (isolated molecules, harmonic)

Frequencies (harmonic, cm-1): 44, 90, 111, 115, 124, 143, 194, 232, 328, 380, 408, 430, 467, 513, 566, 570, 608, 653, 719, 758, 938, 946, 987, 1009, 1072, 1113, 1181, 1215, 1293, 1364, 1402, 1410, 1426, 1465, 1481, 1491, 1628, 1797, 2281, 3055, 3104, 3132, 3171, 3182, 3644
Zero-point energy: 312.5 kJ/mol
Entropy at 298.15 K (vibrations below 60 cm^-1 counted as 60): 435.7 J/(mol K)
Rotational constants (GHz): 1.565, 0.949, 0.788